Conformers of O=C1CCCC[C@@H]1F (computed, gas phase, atoms numbered as in the SMILES, hydrogens last, machine-learned potential, ±0.1 kcal/mol)

| conformer | shape | relative energy (kcal/mol) |
| --- | --- | --- |
| 1 | differs in other angles | 0.00 |
| 2 | differs in other angles | 5.02 |